# Calculated isomers (gas phase, 298.15 K)

## C13H17Cl (±0.2 kcal/mol)

| isomer | relative enthalpy (kcal/mol) |
| --- | --- |
| C/C(=C\c1ccc(Cl)cc1)C(C)(C)C | 0.0 |
| C/C(=C/c1ccc(Cl)cc1)C(C)(C)C | 4.2 |

## C7H7N3O5S (±0.7 kcal/mol)

| isomer | relative enthalpy (kcal/mol) |
| --- | --- |
| CS(=O)(=O)c1nncc(/C=N/O)c1C(=O)O | 0.0 |
| CC(=O)c1cc([N+](=O)[O-])nc(S(C)(=O)=O)n1 | 16.3 |